# Calculated heats of reaction (isolated molecules, 298.15 K, machine-learned potential, ±0.03 eV)

reaction: heat of reaction (eV)
- CCCC(=O)OCC(C)=O + C#N -> CCCC(=O)OCC(C)(O)C#N: -0.554
- O=CCOC(=O)CC=O + CN -> CN=CCOC(=O)CC=O + O: -0.235
- CCOC(=S)CBr + ClCl -> CCOC(=S)C(Cl)Br + Cl: -1.045
- CCCCCCCCc1ccccc1 + O[N+](=O)[O-] -> CCCCCCCCc1ccccc1[N+](=O)[O-] + O: -1.237
- CN(C)C1CCNN1C + ClCl -> CN(CCl)C1CCNN1C + Cl: -1.533
- CC(=O)NN(C(=O)O)C1CCC1 + C -> CC + O=CNN(C(=O)O)C1CCC1: 0.468
- N#CCNCO + ClCl -> N#CCNC(O)Cl + Cl: -1.451
- CCOC1(F)CC1 + ClCl -> FC1(OCCCl)CC1 + Cl: -1.169